**Bonds broken and formed (calculated, gas phase, 298.15 K, bond dissociation enthalpies in kcal/mol, ±0.6 kcal/mol)**

CC(C(=O)O)c1cc(Cl)c(S(N)(=O)=O)c(S(C)(=O)=O)c1 + ClCl -> CC(C(=O)O)c1cc(S(C)(=O)=O)c(S(N)(=O)=O)c(Cl)c1Cl + Cl; broken C-H in CC(C(=O)O)c1cc(Cl)c(S(N)(=O)=O)c(S(C)(=O)=O)c1 114.3, Cl-Cl in ClCl 57.8; formed C-Cl in CC(C(=O)O)c1cc(S(C)(=O)=O)c(S(N)(=O)=O)c(Cl)c1Cl 95.3, H-Cl in Cl 103.0; ΔH 172.1 - 198.3 = -26.2 kcal/mol

CC(C)N1CCC(F)CC1 + Cl -> FC1CCN(Cl)CC1 + CCC; broken N-C in CC(C)N1CCC(F)CC1 78.6, Cl-H in Cl 103.0; formed N-Cl in FC1CCN(Cl)CC1 59.1, C-H in CCC 98.4; ΔH 181.6 - 157.5 = 24.1 kcal/mol